**Conformers (calculated, gas phase, atoms numbered as in the SMILES, hydrogens last, from a machine-learned potential, ±0.004 eV)**

C=CCOC(=O)OCc1ccccc1:

| conformer | shape | relative energy (eV) |
| --- | --- | --- |
| 1 | C1-C2-C3-O4 119°; C2-C3-O4-C5 80°; C3-O4-C5-O6 2°; O4-C5-O7-C8 176°; C5-O7-C8-C9 -81° | 0.000 |
| 2 | C1-C2-C3-O4 118°; C2-C3-O4-C5 79°; C3-O4-C5-O6 0°; O4-C5-O7-C8 -177°; C5-O7-C8-C9 84° | 0.003 |
| 3 | C1-C2-C3-O4 0°; C2-C3-O4-C5 179°; C3-O4-C5-O6 0°; O4-C5-O7-C8 -176°; C5-O7-C8-C9 82° | 0.006 |
| 4 | C1-C2-C3-O4 -122°; C2-C3-O4-C5 -175°; C3-O4-C5-O6 1°; O4-C5-O7-C8 -177°; C5-O7-C8-C9 83° | 0.012 |

CC#CCOC(=O)OCC#CC:

| conformer | shape | relative energy (eV) |
| --- | --- | --- |
| 1 | C3-C4-O5-C6 80°; C4-O5-C6-O7 5°; O5-C6-O8-C9 -175°; C6-O8-C9-C10 80° | 0.000 |
| 2 | C3-C4-O5-C6 -80°; C4-O5-C6-O7 -3°; O5-C6-O8-C9 -178°; C6-O8-C9-C10 80° | 0.005 |
| 3 | C3-C4-O5-C6 80°; C4-O5-C6-O7 4°; O5-C6-O8-C9 -179°; C6-O8-C9-C10 -179° | 0.006 |
| 4 | C3-C4-O5-C6 179°; C4-O5-C6-O7 0°; O5-C6-O8-C9 180°; C6-O8-C9-C10 -180° | 0.012 |
| 5 | C3-C4-O5-C6 180°; C4-O5-C6-O7 0°; O5-C6-O8-C9 -180°; C6-O8-C9-C10 -179° | 0.013 |

CC#CCOC(=O)OCC(N)=O:

| conformer | shape | relative energy (eV) |
| --- | --- | --- |
| 1 | C3-C4-O5-C6 81°; C4-O5-C6-O7 4°; O5-C6-O8-C9 -179°; C6-O8-C9-C10 -179°; O8-C9-C10-N11 2° | 0.000 |
| 2 | C3-C4-O5-C6 -80°; C4-O5-C6-O7 -5°; O5-C6-O8-C9 179°; C6-O8-C9-C10 179°; O8-C9-C10-N11 -2° | 0.000 |
| 3 | C3-C4-O5-C6 -178°; C4-O5-C6-O7 0°; O5-C6-O8-C9 -179°; C6-O8-C9-C10 -177°; O8-C9-C10-N11 2° | 0.008 |
| 4 | C3-C4-O5-C6 -78°; C4-O5-C6-O7 -5°; O5-C6-O8-C9 -176°; C6-O8-C9-C10 94°; O8-C9-C10-N11 3° | 0.017 |
| 5 | C3-C4-O5-C6 79°; C4-O5-C6-O7 5°; O5-C6-O8-C9 -176°; C6-O8-C9-C10 94°; O8-C9-C10-N11 5° | 0.027 |

CC#CCOC(=O)OCCC(C)=O:

| conformer | shape | relative energy (eV) |
| --- | --- | --- |
| 1 | C3-C4-O5-C6 80°; C4-O5-C6-O7 5°; O5-C6-O8-C9 180°; C6-O8-C9-C10 -175°; O8-C9-C10-C11 71° | 0.000 |
| 2 | C3-C4-O5-C6 178°; C4-O5-C6-O7 0°; O5-C6-O8-C9 -179°; C6-O8-C9-C10 177°; O8-C9-C10-C11 -70° | 0.003 |
| 3 | C3-C4-O5-C6 -80°; C4-O5-C6-O7 -4°; O5-C6-O8-C9 179°; C6-O8-C9-C10 178°; O8-C9-C10-C11 179° | 0.007 |
| 4 | C3-C4-O5-C6 -80°; C4-O5-C6-O7 -4°; O5-C6-O8-C9 179°; C6-O8-C9-C10 178°; O8-C9-C10-C11 179° | 0.008 |
| 5 | C3-C4-O5-C6 -179°; C4-O5-C6-O7 0°; O5-C6-O8-C9 179°; C6-O8-C9-C10 180°; O8-C9-C10-C11 64° | 0.010 |

CC#CCOC(=O)OCCCO:

| conformer | shape | relative energy (eV) |
| --- | --- | --- |
| 1 | C3-C4-O5-C6 81°; C4-O5-C6-O7 4°; O5-C6-O8-C9 -177°; C6-O8-C9-C10 82°; O8-C9-C10-C11 62° | 0.000 |
| 2 | C3-C4-O5-C6 79°; C4-O5-C6-O7 5°; O5-C6-O8-C9 177°; C6-O8-C9-C10 -78°; O8-C9-C10-C11 -45° | 0.005 |
| 3 | C3-C4-O5-C6 -178°; C4-O5-C6-O7 178°; O5-C6-O8-C9 178°; C6-O8-C9-C10 95°; O8-C9-C10-C11 -67°; hydrogen bond O12-H···O7 1.99 Å | 0.018 |
| 4 | C3-C4-O5-C6 179°; C4-O5-C6-O7 0°; O5-C6-O8-C9 -180°; C6-O8-C9-C10 179°; O8-C9-C10-C11 -67° | 0.033 |
| 5 | C3-C4-O5-C6 -179°; C4-O5-C6-O7 0°; O5-C6-O8-C9 -179°; C6-O8-C9-C10 81°; O8-C9-C10-C11 177° | 0.040 |

CC#CCOC(=O)OCCc1ccccc1:

| conformer | shape | relative energy (eV) |
| --- | --- | --- |
| 1 | C3-C4-O5-C6 76°; C4-O5-C6-O7 9°; O5-C6-O8-C9 175°; C6-O8-C9-C10 -71°; O8-C9-C10-C11 -51° | 0.000 |
| 2 | C3-C4-O5-C6 80°; C4-O5-C6-O7 4°; O5-C6-O8-C9 -178°; C6-O8-C9-C10 81°; O8-C9-C10-C11 179° | 0.012 |
| 3 | C3-C4-O5-C6 -180°; C4-O5-C6-O7 1°; O5-C6-O8-C9 -178°; C6-O8-C9-C10 81°; O8-C9-C10-C11 178° | 0.017 |
| 4 | C3-C4-O5-C6 -179°; C4-O5-C6-O7 3°; O5-C6-O8-C9 171°; C6-O8-C9-C10 -99°; O8-C9-C10-C11 62° | 0.025 |
| 5 | C3-C4-O5-C6 -81°; C4-O5-C6-O7 -4°; O5-C6-O8-C9 178°; C6-O8-C9-C10 -177°; O8-C9-C10-C11 67° | 0.037 |